Conformers, calculated (gas phase, atoms numbered as in the SMILES, hydrogens last, ±0.4 kJ/mol):

**C#CCC#CCCN**

conformer,shape,energy above the lowest (kJ/mol)
1,C5-C6-C7-N8 59°; C6-C7-N8-H16 60°,0.0
2,C5-C6-C7-N8 -59°; C6-C7-N8-H16 -61°,0.5
3,C5-C6-C7-N8 60°; C6-C7-N8-H16 61°,1.5
4,C5-C6-C7-N8 64°; C6-C7-N8-H16 -180°,1.6
5,C5-C6-C7-N8 180°; C6-C7-N8-H16 59°,4.2

**C[C@H]([C@H]1CC[C@H]2NCNC[C@H]2O1)[C@H]1CCc2ncoc21**

conformer,shape,energy above the lowest (kJ/mol)
1,C1-C2-C3-C4 58°; C1-C2-C13-C14 -60°,0.0
2,C1-C2-C3-C4 55°; C1-C2-C13-C14 -67°,2.8
3,C1-C2-C3-C4 83°; C1-C2-C13-C14 79°,3.4
4,C1-C2-C3-C4 62°; C1-C2-C13-C14 -69°,5.5
5,C1-C2-C3-C4 60°; C1-C2-C13-C14 -59°,8.4

**C[C@H]([C@@H]1CC[C@H]2NCNC[C@@H]2O1)[C@@H]1CCc2ncoc21**

conformer,shape,energy above the lowest (kJ/mol)
1,C1-C2-C3-C4 59°; C1-C2-C13-C14 -65°; C2 on C3 equatorial; N7 on C6 equatorial; C10 on C11 equatorial; C5 on C6 equatorial; O12 on C11 equatorial,0.0
2,C1-C2-C3-C4 60°; C1-C2-C13-C14 -65°; C2 on C3 equatorial; N7 on C6 equatorial; C10 on C11 equatorial; C5 on C6 equatorial; O12 on C11 equatorial,2.0
3,C1-C2-C3-C4 74°; C1-C2-C13-C14 -174°; C2 on C3 equatorial; N7 on C6 equatorial; C10 on C11 equatorial; C5 on C6 equatorial; O12 on C11 equatorial,2.1
4,C1-C2-C3-C4 61°; C1-C2-C13-C14 52°; C2 on C3 equatorial; N7 on C6 equatorial; C10 on C11 equatorial; C5 on C6 equatorial; O12 on C11 equatorial,5.7
5,C1-C2-C3-C4 180°; C1-C2-C13-C14 66°; C2 on C3 equatorial; N7 on C6 equatorial; C10 on C11 equatorial; C5 on C6 equatorial; O12 on C11 equatorial,6.9

**Nc1n[nH]c(C#C[C@H](NO)c2ccnnn2)n1**

conformer,shape,energy above the lowest (kJ/mol)
1,H18-N1-C2-N3 -25°; C7-C8-N9-O10 -70°; C8-N9-O10-H23 119°; C7-C8-C11-C12 7°,0.0
2,H18-N1-C2-N3 156°; C7-C8-N9-O10 -71°; C8-N9-O10-H23 116°; C7-C8-C11-C12 15°,1.7
3,H18-N1-C2-N3 -156°; C7-C8-N9-O10 -178°; C8-N9-O10-H23 -127°; C7-C8-C11-C12 -110°,6.6
4,H18-N1-C2-N3 25°; C7-C8-N9-O10 162°; C8-N9-O10-H23 128°; C7-C8-C11-C12 81°,6.7
5,H18-N1-C2-N3 156°; C7-C8-N9-O10 -178°; C8-N9-O10-H23 -127°; C7-C8-C11-C12 -107°,7.4

**CC(=O)OC(=O)CCC(=O)C(N)=O**

conformer,shape,energy above the lowest (kJ/mol)
1,C1-C2-O4-C5 -171°; C2-O4-C5-O6 -150°; O4-C5-C7-C8 154°; C5-C7-C8-C9 -65°; C7-C8-C9-O10 -3°,0.0
2,C1-C2-O4-C5 -150°; C2-O4-C5-O6 28°; O4-C5-C7-C8 -168°; C5-C7-C8-C9 68°; C7-C8-C9-O10 7°,0.1
3,C1-C2-O4-C5 -36°; C2-O4-C5-O6 -18°; O4-C5-C7-C8 -32°; C5-C7-C8-C9 -56°; C7-C8-C9-O10 6°,1.0
4,C1-C2-O4-C5 -172°; C2-O4-C5-O6 -154°; O4-C5-C7-C8 165°; C5-C7-C8-C9 71°; C7-C8-C9-O10 17°,3.8
5,C1-C2-O4-C5 -174°; C2-O4-C5-O6 -129°; O4-C5-C7-C8 -128°; C5-C7-C8-C9 -175°; C7-C8-C9-O10 -1°,5.5

**C[C@H](CO[C@]1(Br)CCO[C@@H]1C=O)c1cccc(NO)c1C(C)(C)C**

conformer,shape,energy above the lowest (kJ/mol)
1,C1-C2-C3-O4 -179°; C2-C3-O4-C5 177°; C3-O4-C5-Br6 74°; O9-C10-C11-O12 -19°; C1-C2-C13-C14 59°,0.0
2,C1-C2-C3-O4 66°; C2-C3-O4-C5 -172°; C3-O4-C5-Br6 -59°; O9-C10-C11-O12 -22°; C1-C2-C13-C14 58°,3.4
3,C1-C2-C3-O4 68°; C2-C3-O4-C5 -166°; C3-O4-C5-Br6 -47°; O9-C10-C11-O12 142°; C1-C2-C13-C14 60°,10.2
4,C1-C2-C3-O4 -61°; C2-C3-O4-C5 170°; C3-O4-C5-Br6 58°; O9-C10-C11-O12 -2°; C1-C2-C13-C14 51°,11.9